**Heats of reaction (calculated, isolated molecules, 298.15 K, ±0.02 to 0.05 eV)**

| reaction | heat of reaction (eV) | ΔG (eV) |
| --- | --- | --- |
| CN(C)C(CN)C(=O)NCC1CC1 + methane, C = CC(C(=O)NCC1CC1)N(C)C + methylamine, CN | 0.241 | 0.137 |
| CN(C)C(CN)C(=O)NCC1CC1 + chlorine, ClCl = CN(C)C(CN)C(=O)NCC1(Cl)CC1 + hydrogen chloride, Cl | -1.383 | -1.326 |
| COC(CCN)OC + chlorine, ClCl = COC(OC)C(Cl)CN + hydrogen chloride, Cl | -1.293 | -1.253 |
| COC(CCN)OC + methane, C = CCCN + COCOC | 0.300 | 0.218 |
| CCc1cnc2cc(SC)c3cccc(C(C)(C)C)c3c2n1 + chlorine, ClCl = CCc1nc2c(cc(SC)c3cccc(C(C)(C)C)c32)nc1Cl + hydrogen chloride, Cl | -1.332 | -1.307 |
| CCc1cnc2cc(SC)c3cccc(C(C)(C)C)c3c2n1 + methane, C = ethane, CC + CCc1cnc2cc(SC)c3cccc(C(C)C)c3c2n1 | -0.127 | -0.200 |
| CC(C)c1nccnn1 + methane, C = propane, CCC + Cc1nccnn1 | 0.178 | 0.079 |
| CC(C)c1nccnn1 + chlorine, ClCl = CC(CCl)c1nccnn1 + hydrogen chloride, Cl | -1.233 | -1.209 |
| COc1cc2ccc(N(C)C)cc2o1 + chlorine, ClCl = CN(C)c1ccc2cc(OCCl)oc2c1 + hydrogen chloride, Cl | -1.250 | -1.213 |
| COc1cc2ccc(N(C)C)cc2o1 + nitric acid, O[N+](=O)[O-] = COc1cc2c([N+](=O)[O-])cc(N(C)C)cc2o1 + water, O | -1.422 | -1.360 |
| CCC1CCCC(C(C)(C)C)O1 + methane, C = ethane, CC + CCC1CCCC(C(C)C)O1 | 0.198 | 0.135 |
| CCC1CCCC(C(C)(C)C)O1 + chlorine, ClCl = CCC1CC(Cl)CC(C(C)(C)C)O1 + hydrogen chloride, Cl | -1.392 | -1.369 |
| OB(O)c1cscn1 + chlorine, ClCl = OB(O)c1csc(Cl)n1 + hydrogen chloride, Cl | -1.158 | -1.141 |
| OB(O)c1cscn1 + chlorine, ClCl = OB(O)c1ncsc1Cl + hydrogen chloride, Cl | -0.701 | -0.685 |
| Cc1cc(C(F)F)no1 + nitric acid, O[N+](=O)[O-] = Cc1onc(C(F)F)c1[N+](=O)[O-] + water, O | -0.930 | -0.855 |
| Cc1cc(C(F)F)no1 + chlorine, ClCl = FC(F)c1cc(CCl)on1 + hydrogen chloride, Cl | -1.006 | -0.978 |